Isomers (computed, isolated molecules, 298.15 K, machine-learned potential, ±0.019 eV):

C7H13F3N2

isomer: ΔH relative to the lowest isomer listed (eV)
NN[C@H]1CCCC[C@@H]1C(F)(F)F: 0.991
CCN1CCN(C(F)(F)F)CC1: 0.708
NCN1CCC(C(F)(F)F)CC1: 0.391
N[C@H]1CNC[C@@H](CC(F)(F)F)C1: 0.322
NCC1CCN(C(F)(F)F)CC1: 0.317
N[C@H]1CC[C@H](C(F)(F)F)[C@@H](N)C1: 0.000

C12H27N5O3S2Si

CC(=O)N[C@]1(NN)N[C@H](S)[C@H]([Si@@](C)(CC(C)C)C[N+](=O)[O-])CS1: 0.060
CC(=O)N[C@]1(NN)N[C@@H](S)[C@@H]([Si@](C)(CC(C)C)C[N+](=O)[O-])CS1: 0.000